# Enthalpies of homolysis (calculated, gas phase, 298.15 K, ±3 kJ/mol)

## CC(=O)NCOC(=O)c1cccc(NC(C)=O)c1

bond: radicals formed | enthalpy of homolysis (kJ/mol)
C-N: CC(=O)NCOC(=O)c1cccc([NH])c1 + C[C]=O | 351.2
C-O: [CH2]NC(C)=O + CC(=O)Nc1cccc(C([O])=O)c1 | 363.9
C-C: CC(=O)NCOC(=O)c1cccc(N[C]=O)c1 + [CH3] | 369.2
C-C: [CH3] + CC(=O)Nc1cccc(C(=O)OCN[C]=O)c1 | 373.6
N-H: CC(=O)[N]c1cccc(C(=O)OCNC(C)=O)c1 + [H] | 408.7
C-H: [CH2]C(=O)Nc1cccc(C(=O)OCNC(C)=O)c1 + [H] | 409.7
C-H: [CH2]C(=O)NCOC(=O)c1cccc(NC(C)=O)c1 + [H] | 411.8
C-N: C[C]=O + CC(=O)Nc1cccc(C(=O)OC[NH])c1 | 413.2
C-N: CC([NH])=O + [CH2]OC(=O)c1cccc(NC(C)=O)c1 | 414.0
C-H: CC(=O)N[CH]OC(=O)c1cccc(NC(C)=O)c1 + [H] | 415.0
C-O: CC(=O)NC[O] + CC(=O)Nc1cccc([C]=O)c1 | 425.7
C-C: CC(=O)NCO[C]=O + CC(=O)Nc1c[c]ccc1 | 455.1
C-N: CC(=O)NCOC(=O)c1c[c]ccc1 + CC([NH])=O | 461.0
N-H: CC(=O)[N]COC(=O)c1cccc(NC(C)=O)c1 + [H] | 464.3
C-H: CC(=O)NCOC(=O)c1c[c]cc(NC(C)=O)c1 + [H] | 472.1
C-H: CC(=O)NCOC(=O)c1cc[c]c(NC(C)=O)c1 + [H] | 474.4
C-H: CC(=O)NCOC(=O)c1[c]ccc(NC(C)=O)c1 + [H] | 480.2
C-H: CC(=O)NCOC(=O)c1[c]c(NC(C)=O)ccc1 + [H] | 481.4

## CC(=O)NCOC(=O)c1cccc(OC(C)=O)c1

C-O: CC(=O)NCOC(=O)c1cccc([O])c1 + C[C]=O | 324.5
C-O: [CH2]NC(C)=O + CC(=O)Oc1cccc(C([O])=O)c1 | 364.8
C-C: [CH3] + CC(=O)Oc1cccc(C(=O)OCN[C]=O)c1 | 373.8
C-C: CC(=O)NCOC(=O)c1cccc(O[C]=O)c1 + [CH3] | 391.9
C-H: CC(=O)N[CH]OC(=O)c1cccc(OC(C)=O)c1 + [H] | 411.2
C-H: [CH2]C(=O)NCOC(=O)c1cccc(OC(C)=O)c1 + [H] | 411.8
C-H: [CH2]C(=O)Oc1cccc(C(=O)OCNC(C)=O)c1 + [H] | 412.1
C-N: C[C]=O + CC(=O)Oc1cccc(C(=O)OC[NH])c1 | 413.6
C-N: CC([NH])=O + [CH2]OC(=O)c1cccc(OC(C)=O)c1 | 414.8
C-O: CC(=O)NCOC(=O)c1c[c]ccc1 + CC([O])=O | 418.5
C-O: CC(=O)NC[O] + CC(=O)Oc1cccc([C]=O)c1 | 426.1
C-C: CC(=O)NCO[C]=O + CC(=O)Oc1c[c]ccc1 | 454.3
N-H: CC(=O)[N]COC(=O)c1cccc(OC(C)=O)c1 + [H] | 463.8
C-H: CC(=O)NCOC(=O)c1c[c]cc(OC(C)=O)c1 + [H] | 474.0
C-H: CC(=O)NCOC(=O)c1cc[c]c(OC(C)=O)c1 + [H] | 475.9
C-H: CC(=O)NCOC(=O)c1[c]ccc(OC(C)=O)c1 + [H] | 480.1
C-H: CC(=O)NCOC(=O)c1[c]c(OC(C)=O)ccc1 + [H] | 482.3